Bonds broken and formed, computed (isolated molecules, 298.15 K, bond dissociation enthalpies in kJ/mol, ±2 kJ/mol):

CC(=O)NCCN + water (O) -> NCO + N-methylacetamide (CNC(C)=O): ΔH 43.5 kJ/mol
  broken: C-C in CC(=O)NCCN 325.6, O-H in water (O) 496.4
  formed: C-O in NCO 386.6, C-H in N-methylacetamide (CNC(C)=O) 391.9

CC(=O)OCC(C)N + hydrogen peroxide (OO) -> CC(=O)OCO + CC(N)O: ΔH -256.7 kJ/mol
  broken: C-C in CC(=O)OCC(C)N 349.2, O-O in hydrogen peroxide (OO) 209.5
  formed: C-O in CC(=O)OCO 421.3, C-O in CC(N)O 394.1